Computed bond lengths and angles of CC(C)(C)[C@@H](N)Cc1ccc(Cl)cc1 (isolated molecules, atoms numbered as in the SMILES, hydrogens last)

bond      length (Å)
C1-C2     1.528
C2-C3     1.530
C2-C4     1.527
C2-C5     1.545
C5-N6     1.464
C5-C7     1.532
C7-C8     1.505
C8:C9     1.394
C9:C10    1.392
C10:C11   1.386
C11-Cl12  1.732
C11:C13   1.389
C13:C14   1.388
C14:C8    1.397
C1-H15    1.090
C1-H16    1.092
C1-H17    1.089
C3-H18    1.090
C3-H19    1.092
C3-H20    1.090
C4-H21    1.091
C4-H22    1.089
C4-H23    1.090
C5-H24    1.102
N6-H25    1.011
N6-H26    1.013
C7-H27    1.090
C7-H28    1.090
C9-H29    1.082
C10-H30   1.080
C13-H31   1.080
C14-H32   1.083

angle      value (degrees)
C1-C2-C3   108.0
C1-C2-C4   109.8
C1-C2-C5   109.7
C3-C2-C4   109.0
C3-C2-C5   108.7
C4-C2-C5   111.7
C2-C5-N6   110.6
C2-C5-C7   113.6
N6-C5-C7   107.6
C5-C7-C8   112.0
C7-C8-C9   121.2
C7-C8-C14  120.5
C9-C8-C14  118.2
C8-C9-C10  121.3